Torsional energies (computed, gas phase, the rest relaxed at each angle, atoms numbered as in the SMILES, hydrogens last, ±0.4 kJ/mol):

N#CCC=C=CC(F)(F)F:

C5-C6-C7-F8 angle (degrees): relative energy (kJ/mol)
0: 0.0
15: 0.6
30: 2.5
45: 4.7
60: 5.7
75: 4.7
90: 2.6
105: 0.7
120: 0.0
135: 0.6
150: 2.4
165: 4.6
180: 5.7
195: 4.6
210: 2.4
225: 0.6
240: 0.0
255: 0.7
270: 2.6
285: 4.7
300: 5.7
315: 4.7
330: 2.5
345: 0.6

Oc1cc(CCl)ccn1:

C3-C4-C5-Cl6 angle (degrees): relative energy (kJ/mol)
0: 1.7
15: 1.7
30: 1.7
45: 1.7
60: 1.5
75: 0.9
90: 0.3
105: 0.0
120: 0.1
135: 0.7
150: 1.5
165: 2.4
180: 2.9
195: 2.4
210: 1.5
225: 0.7
240: 0.1
255: 0.0
270: 0.3
285: 0.9
300: 1.5
315: 1.7
330: 1.7
345: 1.7

O=[N+]([O-])c1ccc([C@@H](F)Cl)cc1:

C6-C7-C8-F9 angle (degrees): relative energy (kJ/mol)
0: 0.9
15: 1.7
30: 3.0
45: 4.4
60: 5.4
75: 5.1
90: 3.9
105: 2.3
120: 1.0
135: 0.2
150: 0.0
165: 0.3
180: 0.9
195: 2.0
210: 3.3
225: 4.6
240: 5.4
255: 5.2
270: 4.2
285: 2.6
300: 1.1
315: 0.2
330: 0.0
345: 0.3

COc1cccc(C(C)(C)C)c1:

C1-O2-C3-C4 angle (degrees): relative energy (kJ/mol)
0: 0.2
15: 1.4
30: 4.5
45: 8.4
60: 11.1
75: 12.1
90: 12.6
105: 12.4
120: 11.7
135: 9.2
150: 4.9
165: 1.3
180: 0.0
195: 1.3
210: 4.9
225: 9.2
240: 11.7
255: 12.4
270: 12.6
285: 12.1
300: 11.1
315: 8.4
330: 4.5
345: 1.4

Cc1ccc(C(C)(C)C)s1:

C4-C5-C6-C7 angle (degrees): relative energy (kJ/mol)
0: 0.0
15: 0.5
30: 1.8
45: 3.1
60: 3.6
75: 3.1
90: 1.7
105: 0.5
120: 0.0
135: 0.5
150: 1.7
165: 3.1
180: 3.6
195: 3.1
210: 1.7
225: 0.5
240: 0.0
255: 0.5
270: 1.7
285: 3.1
300: 3.6
315: 3.1
330: 1.8
345: 0.5

COc1ccccn1:

C1-O2-C3-C4 angle (degrees): relative energy (kJ/mol)
0: 17.3
15: 18.6
30: 22.4
45: 27.4
60: 31.0
75: 31.5
90: 29.8
105: 26.0
120: 20.7
135: 14.3
150: 7.2
165: 1.9
180: 0.0
195: 1.9
210: 7.2
225: 14.3
240: 20.7
255: 26.0
270: 29.8
285: 31.5
300: 31.0
315: 27.4
330: 22.4
345: 18.6